## Conformers of C[C@@](CS)(C/C=N/O)c1c[nH]nc1OC(F)(F)F (computed, gas phase, atoms numbered as in the SMILES, hydrogens last, ±0.1 kcal/mol)

conformer: shape, ΔE (kcal/mol)
- 1: C1-C2-C3-S4 -62°; C2-C3-S4-H24 -74°; C1-C2-C5-C6 62°; C2-C5-C6-N7 -114°; C6-N7-O8-H28 179°, 0.00
- 2: C1-C2-C3-S4 59°; C2-C3-S4-H24 -77°; C1-C2-C5-C6 54°; C2-C5-C6-N7 119°; C6-N7-O8-H28 -178°, 1.24
- 3: C1-C2-C3-S4 61°; C2-C3-S4-H24 75°; C1-C2-C5-C6 -172°; C2-C5-C6-N7 115°; C6-N7-O8-H28 -180°, 1.50
- 4: C1-C2-C3-S4 60°; C2-C3-S4-H24 -79°; C1-C2-C5-C6 175°; C2-C5-C6-N7 108°; C6-N7-O8-H28 -178°, 1.74
- 5: C1-C2-C3-S4 -57°; C2-C3-S4-H24 72°; C1-C2-C5-C6 178°; C2-C5-C6-N7 113°; C6-N7-O8-H28 -179°, 1.87